Computed enthalpies of isomers (gas phase, 298.15 K):

C8H11NO2S (±0.02 eV):

isomer: ΔH relative to the lowest isomer listed (eV)
- CS(=O)(=O)CNc1ccccc1: 0.000
- CNc1cccc(S(C)(=O)=O)c1: 0.026

C9H16N2O2 (±0.02 eV):

- CC(C)COc1nnc(C(C)C)o1: 2.250
- CNCC(C)(C)c1cc(OC)on1: 3.559
- COC(=O)N1CCC[C@@H]2CCN[C@@H]21: 1.209
- NC(=O)[C@@H]1NC[C@H]2CCCC[C@@H]2O1: 0.941
- C1CO[C@@H](/N=N/C2CCOCC2)C1: 3.448
- C[C@@H]1NCC[C@H](OCCO)[C@H]1C#N: 2.261
- NC(=O)C[C@H]1CC[C@H](C(N)=O)CC1: 0.000
- CC(=O)NC1(C(N)=O)CCCCC1: 0.060

C6H10N2O3 (±0.009 eV):

- COC(=O)C/C=N/CC(N)=O: 0.000
- COC(=O)C/C=N\CC(N)=O: 0.082

C3H6BrNO2 (±0.007 eV):

- OC/C(CBr)=N\O: 0.000
- OC/C(CBr)=N/O: 0.019

C7H8N6O (±0.03 eV):

- NN[C@@H](O)c1nnnc2cccnc12: 1.596
- C[C@@H](c1ncn[nH]1)n1cc(C=O)nn1: 0.209
- NCc1nnc(/C=N/c2cocn2)[nH]1: 0.000

C14H20F2N2O4S2 (±0.015 eV):

- CC(C)[C@@]1(C(=O)CC(F)F)[C@@H](OCc2cnsc2)C[C@H]1S(N)(=O)=O: 0.181
- CC(C)[C@]1(C(=O)CC(F)F)[C@@H](OCc2cnsc2)C[C@@H]1S(N)(=O)=O: 0.164
- CC(C)[C@@]1(C(=O)CC(F)F)[C@H](OCc2cnsc2)C[C@@H]1S(N)(=O)=O: 0.128
- CC(C)[C@@]1(C(=O)CC(F)F)[C@@H](OCc2cnsc2)C[C@@H]1S(N)(=O)=O: 0.000

C15H25F3NO3PS (±0.015 eV):

- C[P@@](CC(=O)O)[C@@H]1CCCC[C@H](CS[C@H]2C[C@H](OC(F)(F)F)C2)N1: 0.216
- C[P@@](CC(=O)O)[C@@H]1CCCC[C@@H](CS[C@H]2C[C@H](OC(F)(F)F)C2)N1: 0.246
- C[P@@](CC(=O)O)[C@@H]1CCCC[C@H](CS[C@H]2C[C@@H](OC(F)(F)F)C2)N1: 0.127
- C[P@@](CC(=O)O)[C@@H]1CCCC[C@@H](CS[C@H]2C[C@@H](OC(F)(F)F)C2)N1: 0.000

C11H11F3 (±0.03 eV):

- Cc1cccc(/C=C/CC(F)(F)F)c1: 0.000
- C=CC[C@@H](c1ccccc1)C(F)(F)F: 0.281
- FC(F)(F)[C@@H](c1ccccc1)C1CC1: 0.550